## Conformers, calculated (gas phase, atoms numbered as in the SMILES, hydrogens last, ±0.004 eV)

### O=C(c1cnccn1)[C@@H]1CC[C@@H]2CC[C@@H](C(F)F)C[C@]2(Cl)C1

conformer: shape, ΔE (eV)
1: O1-C2-C3-C4 -2°; O1-C2-C9-C10 100°; C14-C15-C16-F17 -178°; C2 on C9 equatorial; C13 on C12 axial; C19 on C20 equatorial; Cl21 on C20 axial; C11 on C12 equatorial; C16 on C15 equatorial; Cl21 on C20 equatorial; C22 on C20 axial, 0.000
2: O1-C2-C3-C4 -1°; O1-C2-C9-C10 100°; C14-C15-C16-F17 65°; C2 on C9 equatorial; C13 on C12 axial; C19 on C20 equatorial; Cl21 on C20 axial; C11 on C12 equatorial; C16 on C15 equatorial; Cl21 on C20 equatorial; C22 on C20 axial, 0.010
3: O1-C2-C3-C4 2°; O1-C2-C9-C10 21°; C14-C15-C16-F17 -178°; C2 on C9 equatorial; C13 on C12 axial; C19 on C20 equatorial; Cl21 on C20 axial; C11 on C12 equatorial; C16 on C15 equatorial; Cl21 on C20 equatorial; C22 on C20 axial, 0.020
4: O1-C2-C3-C4 0°; O1-C2-C9-C10 -115°; C14-C15-C16-F17 -178°; C2 on C9 equatorial; C13 on C12 axial; C19 on C20 equatorial; Cl21 on C20 axial; C11 on C12 equatorial; C16 on C15 equatorial; Cl21 on C20 equatorial; C22 on C20 axial, 0.090

### O=C(c1cnccn1)[C@@H]1CC[C@@H]2CC[C@H](C(F)F)C[C@]2(Cl)C1

1: O1-C2-C3-C4 -3°; O1-C2-C9-C10 104°; C14-C15-C16-F17 -59°, 0.000
2: O1-C2-C3-C4 -2°; O1-C2-C9-C10 105°; C14-C15-C16-F17 179°, 0.014
3: O1-C2-C3-C4 2°; O1-C2-C9-C10 20°; C14-C15-C16-F17 -62°, 0.014
4: O1-C2-C3-C4 5°; O1-C2-C9-C10 22°; C14-C15-C16-F17 -64°, 0.015
5: O1-C2-C3-C4 -1°; O1-C2-C9-C10 50°; C14-C15-C16-F17 55°, 0.042

### O=C(c1cnccn1)N(/C=N/O)[C@@H]1CCC[C@@H](O)CC1

1: O1-C2-C3-C4 36°; O1-C2-N9-C10 -162°; C2-N9-C10-N11 170°; C10-N11-O12-H25 179°; C2-N9-C13-C14 55°, 0.000
2: O1-C2-C3-C4 -42°; O1-C2-N9-C10 -8°; C2-N9-C10-N11 175°; C10-N11-O12-H25 179°; C2-N9-C13-C14 -115°, 0.009
3: O1-C2-C3-C4 -35°; O1-C2-N9-C10 162°; C2-N9-C10-N11 -171°; C10-N11-O12-H25 -180°; C2-N9-C13-C14 78°, 0.018
4: O1-C2-C3-C4 -41°; O1-C2-N9-C10 -10°; C2-N9-C10-N11 176°; C10-N11-O12-H25 179°; C2-N9-C13-C14 -113°, 0.042
5: O1-C2-C3-C4 38°; O1-C2-N9-C10 -166°; C2-N9-C10-N11 -178°; C10-N11-O12-H25 -179°; C2-N9-C13-C14 -116°, 0.049

### O=C(c1cnccn1)N(/C=N/O)[C@@H]1CCC[C@H](O)CC1

1: O1-C2-C3-C4 -40°; O1-C2-N9-C10 -8°; C2-N9-C10-N11 175°; C10-N11-O12-H25 180°; C2-N9-C13-C14 -115°, 0.000
2: O1-C2-C3-C4 36°; O1-C2-N9-C10 -163°; C2-N9-C10-N11 176°; C10-N11-O12-H25 -179°; C2-N9-C13-C14 -103°, 0.005
3: O1-C2-C3-C4 -40°; O1-C2-N9-C10 168°; C2-N9-C10-N11 178°; C10-N11-O12-H25 179°; C2-N9-C13-C14 -115°, 0.031
4: O1-C2-C3-C4 37°; O1-C2-N9-C10 11°; C2-N9-C10-N11 179°; C10-N11-O12-H25 179°; C2-N9-C13-C14 42°, 0.105
5: O1-C2-C3-C4 41°; O1-C2-N9-C10 11°; C2-N9-C10-N11 -177°; C10-N11-O12-H25 179°; C2-N9-C13-C14 -116°, 0.109

### O=C(c1cnccn1)N(/C=N\O)[C@@H]1CCC[C@@H](O)CC1

1: O1-C2-C3-C4 32°; O1-C2-N9-C10 -159°; C2-N9-C10-N11 50°; C10-N11-O12-H25 179°; C2-N9-C13-C14 -88°, 0.000
2: O1-C2-C3-C4 31°; O1-C2-N9-C10 -159°; C2-N9-C10-N11 50°; C10-N11-O12-H25 179°; C2-N9-C13-C14 -89°, 0.028
3: O1-C2-C3-C4 -31°; O1-C2-N9-C10 159°; C2-N9-C10-N11 -50°; C10-N11-O12-H25 -179°; C2-N9-C13-C14 -143°, 0.042
4: O1-C2-C3-C4 34°; O1-C2-N9-C10 -162°; C2-N9-C10-N11 52°; C10-N11-O12-H25 179°; C2-N9-C13-C14 -112°, 0.056
5: O1-C2-C3-C4 36°; O1-C2-N9-C10 -163°; C2-N9-C10-N11 51°; C10-N11-O12-H25 179°; C2-N9-C13-C14 -117°, 0.069

### O=C(c1cnccn1)N(/C=N\O)[C@@H]1CCC[C@H](O)CC1

1: O1-C2-C3-C4 32°; O1-C2-N9-C10 -160°; C2-N9-C10-N11 48°; C10-N11-O12-H25 178°; C2-N9-C13-C14 -96°, 0.000
2: O1-C2-C3-C4 33°; O1-C2-N9-C10 -158°; C2-N9-C10-N11 45°; C10-N11-O12-H25 177°; C2-N9-C13-C14 53°, 0.071
3: O1-C2-C3-C4 -32°; O1-C2-N9-C10 158°; C2-N9-C10-N11 -46°; C10-N11-O12-H25 -178°; C2-N9-C13-C14 75°, 0.077
4: O1-C2-C3-C4 30°; O1-C2-N9-C10 -164°; C2-N9-C10-N11 -149°; C10-N11-O12-H25 176°; C2-N9-C13-C14 71°, 0.089
5: O1-C2-C3-C4 32°; O1-C2-N9-C10 -157°; C2-N9-C10-N11 46°; C10-N11-O12-H25 178°; C2-N9-C13-C14 58°, 0.101